# Deprotonation enthalpies (computed, isolated molecules, 298.15 K, from a machine-learned potential, ±3 kJ/mol)

## COC(=O)CNC(=O)c1cccc(NC(C)=O)c1

ion formed: atom; deprotonation enthalpy (kJ/mol)
COC(=O)CNC(=O)c1cccc([N-]C(C)=O)c1: N; 1425.4
COC(=O)C[N-]C(=O)c1cccc(NC(C)=O)c1: N; 1449.9
COC(=O)[CH-]NC(=O)c1cccc(NC(C)=O)c1: C; 1482.8
[CH2-]C(=O)Nc1cccc(C(=O)NCC(=O)OC)c1: C; 1523.6

## COC(=O)CNC(=O)c1cccc(O)c1

COC(=O)CNC(=O)c1cccc([O-])c1: O; 1433.1
COC(=O)C[N-]C(=O)c1cccc(O)c1: N; 1460.3
COC(=O)[CH-]NC(=O)c1cccc(O)c1: C; 1486.7

## COC(=O)CNC(=O)c1cccc(OC(C)=O)c1

COC(=O)C[N-]C(=O)c1cccc(OC(C)=O)c1: N; 1451.3
COC(=O)[CH-]NC(=O)c1cccc(OC(C)=O)c1: C; 1484.8
[CH2-]C(=O)Oc1cccc(C(=O)NCC(=O)OC)c1: C; 1498.4

## COC(=O)CNC(=O)c1cccc(OC)c1

COC(=O)C[N-]C(=O)c1cccc(OC)c1: N; 1464.2
COC(=O)[CH-]NC(=O)c1cccc(OC)c1: C; 1490.1

## COC(=O)CNC(=O)c1cccc(S(C)(=O)=O)c1

COC(=O)C[N-]C(=O)c1cccc(S(C)(=O)=O)c1: N; 1429.5
COC(=O)[CH-]NC(=O)c1cccc(S(C)(=O)=O)c1: C; 1465.1
[CH2-]S(=O)(=O)c1cccc(C(=O)NCC(=O)OC)c1: C; 1500.2

## COC(=O)CNC(=O)c1cccc(SC)c1

COC(=O)C[N-]C(=O)c1cccc(SC)c1: N; 1455.4
COC(=O)[CH-]NC(=O)c1cccc(SC)c1: C; 1485.4

## COC(=O)c1cccc(C(=O)NCC(C)C)c1

COC(=O)c1cccc(C(=O)[N-]CC(C)C)c1: N; 1457.9

## COC(=O)c1cccc(C(=O)NCC2CC2)c1

COC(=O)c1cccc(C(=O)[N-]CC2CC2)c1: N; 1455.2

## COC(=O)c1cccc(C(=O)NCCN)c1

COC(=O)c1cccc(C(=O)[N-]CCN)c1: N; 1450.8

## COC(=O)c1cccc(C(=O)NCN(C)C)c1

COC(=O)c1cccc(C(=O)[N-]CN(C)C)c1: N; 1453.2

## COC(=O)c1cccc(C(=O)NCNC(C)=O)c1

COC(=O)c1cccc(C(=O)[N-]CNC(C)=O)c1: N; 1432.0
COC(=O)c1cccc(C(=O)NC[N-]C(C)=O)c1: N; 1448.4
[CH2-]C(=O)NCNC(=O)c1cccc(C(=O)OC)c1: C; 1518.8

## COC(=O)c1cccc(C(=O)NCS(C)(=O)=O)c1

COC(=O)c1cccc(C(=O)[N-]CS(C)(=O)=O)c1: N; 1394.7
COC(=O)c1cccc(C(=O)N[CH-]S(C)(=O)=O)c1: C; 1490.7
[CH2-]S(=O)(=O)CNC(=O)c1cccc(C(=O)OC)c1: C; 1494.3